**Calculated geometry (isolated molecules, Å, at the energy minimum)**

CC(=O)Nc1ccc(Cl)cn1, C7H7ClN2O:

18
CC(=O)Nc1ccc(Cl)cn1
C 1.3005 1.5203 -1.8323
C -1.4298 -0.7891 1.3076
C 2.4277 0.7232 -1.7055
O -0.7101 -1.6945 1.6785
H 3.2711 -0.9790 -0.7082
H -2.8664 -0.8924 2.8614
N 0.1882 1.3007 -1.1348
H -3.2344 0.3752 1.6705
H -1.7078 0.8730 0.1371
C 2.4033 -0.3461 -0.8216
C 1.2522 -0.5867 -0.0901
H -3.4817 -1.3312 1.2714
C 0.1686 0.2732 -0.2855
Cl 3.8371 1.0705 -2.6401
N -1.0485 0.1560 0.3896
H 1.1782 -1.4013 0.6091
C -2.8438 -0.6305 1.8083
H 1.2954 2.3585 -2.5154

Rotational constants (GHz): 3.709, 0.413, 0.373

CC(=O)Nc1ccc(F)cn1, C7H7FN2O:

18
CC(=O)Nc1ccc(F)cn1
H 2.0563 -1.7415 -2.4499
N 1.0429 0.8375 1.1292
C 0.1396 0.2669 0.3335
H -1.9170 -0.0061 -0.2295
H 1.3538 2.1245 2.7203
H 1.0603 -3.1501 -2.0571
C -0.7299 1.9401 2.2520
C -1.2361 0.4866 0.4424
H -2.7235 1.5631 1.5719
C -1.6739 1.3503 1.4339
H 0.6523 -2.1633 -3.4572
H 1.7215 -0.6061 -0.5619
C 1.0412 -2.1323 -2.4443
O -1.1047 -1.3349 -1.7629
N 0.7180 -0.5725 -0.6248
C 0.0991 -1.3125 -1.5978
C 0.6126 1.6667 2.0800
F -1.1123 2.7835 3.2222

Rotational constants (GHz): 3.734, 0.553, 0.483

CC(=O)Nc1ccc(F)nc1, C7H7FN2O:

18
CC(=O)Nc1ccc(F)nc1
H -0.0226 -1.7262 3.3202
H 0.8178 -1.5682 0.5814
N 1.6644 0.8551 -2.2696
H -1.6452 -2.2894 2.9163
C -0.8390 -0.8936 1.5397
C -0.2831 2.1027 -1.6524
H -0.9071 2.9594 -1.8523
C 0.8416 1.8591 -2.4259
C -0.6726 -2.0418 2.5049
H 2.0775 -0.8240 -1.1580
O -1.7352 -0.0801 1.6405
N 0.1253 -0.8401 0.5662
F 1.1300 2.7060 -3.4168
C -0.5686 1.2169 -0.6274
C 1.3873 0.0034 -1.2805
H -1.4255 1.3503 0.0100
H -0.2366 -2.9217 2.0356
C 0.2918 0.1322 -0.4318

Rotational constants (GHz): 3.763, 0.548, 0.480